**Computed bond dissociation enthalpy by substituent (isolated molecules, 298.15 K, ±0.019 eV)**

| substituent | molecule | product | bond dissociation enthalpy (eV) |
| --- | --- | --- | --- |
| methylthio | CSC(O)Cl | CS[CH]O + [Cl] | 3.403 |
| dimethylphosphino | CP(C)C(O)Cl | CP(C)[CH]O + [Cl] | 3.445 |
| cyclopropyl | OC(Cl)C1CC1 | O[CH]C1CC1 + [Cl] | 3.592 |
| methoxy | COC(O)Cl | CO[CH]O + [Cl] | 3.698 |
| fluoro | OC(F)Cl | O[CH]F + [Cl] | 3.711 |

| substituent | molecule | product | bond dissociation enthalpy (eV) |
| --- | --- | --- | --- |
| formyl | O=CCSC[N+](=O)[O-] | O=C[CH]SC[N+](=O)[O-] + [H] | 3.697 |
| methoxy | COCSC[N+](=O)[O-] | CO[CH]SC[N+](=O)[O-] + [H] | 4.039 |
| ethyl | CCCSC[N+](=O)[O-] | CC[CH]SC[N+](=O)[O-] + [H] | 4.126 |
| bromo | O=[N+]([O-])CSCBr | O=[N+]([O-])CS[CH]Br + [H] | 4.139 |
| fluoro | O=[N+]([O-])CSCF | O=[N+]([O-])CS[CH]F + [H] | 4.238 |

| substituent | molecule | product | bond dissociation enthalpy (eV) |
| --- | --- | --- | --- |
| propynyl | CC#CC(C)CN | CC#C[CH]CN + [CH3] | 3.428 |
| cyano | CC(C#N)CN | [CH3] + N#C[CH]CN | 3.589 |
| carboxymethyl | CC(CN)CC(=O)O | [CH3] + NC[CH]CC(=O)O | 3.832 |
| hydroxymethyl | CC(CN)CO | [CH3] + NC[CH]CO | 3.931 |
| difluoromethyl | CC(CN)C(F)F | [CH3] + NC[CH]C(F)F | 3.969 |